Calculated conformers (isolated molecules, atoms numbered as in the SMILES, hydrogens last, from a machine-learned potential, ±0.1 kcal/mol):

CC(C)[C@H]1C[C@H](Oc2cnns2)CS1:

{"conformer": "1", "shape": "C1-C2-C4-C5 60°; C5-C6-O7-C8 168°; C6-O7-C8-C9 -3°", "delta_e_kcal_per_mol": 0.00}
{"conformer": "2", "shape": "C1-C2-C4-C5 -178°; C5-C6-O7-C8 78°; C6-O7-C8-C9 -174°", "delta_e_kcal_per_mol": 0.08}
{"conformer": "3", "shape": "C1-C2-C4-C5 177°; C5-C6-O7-C8 77°; C6-O7-C8-C9 -173°", "delta_e_kcal_per_mol": 0.99}
{"conformer": "4", "shape": "C1-C2-C4-C5 -54°; C5-C6-O7-C8 168°; C6-O7-C8-C9 172°", "delta_e_kcal_per_mol": 1.08}
{"conformer": "5", "shape": "C1-C2-C4-C5 180°; C5-C6-O7-C8 79°; C6-O7-C8-C9 -171°", "delta_e_kcal_per_mol": 1.38}

CC(C)[C@H]1C[C@@H](Oc2cnns2)CS1:

{"conformer": "1", "shape": "C1-C2-C4-C5 58°; C5-C6-O7-C8 -165°; C6-O7-C8-C9 -174°", "delta_e_kcal_per_mol": 0.00}
{"conformer": "2", "shape": "C1-C2-C4-C5 59°; C5-C6-O7-C8 -79°; C6-O7-C8-C9 173°", "delta_e_kcal_per_mol": 0.10}
{"conformer": "3", "shape": "C1-C2-C4-C5 58°; C5-C6-O7-C8 -166°; C6-O7-C8-C9 3°", "delta_e_kcal_per_mol": 0.10}
{"conformer": "4", "shape": "C1-C2-C4-C5 55°; C5-C6-O7-C8 -73°; C6-O7-C8-C9 170°", "delta_e_kcal_per_mol": 0.14}
{"conformer": "5", "shape": "C1-C2-C4-C5 59°; C5-C6-O7-C8 -78°; C6-O7-C8-C9 -4°", "delta_e_kcal_per_mol": 0.23}

CC(C)[C@H]1C[C@H](P(C)C)[C@](F)(Cc2nc[nH]n2)C[C@H]1OC(F)(F)F:

{"conformer": "1", "shape": "C1-C2-C4-C5 64°; C5-C6-P7-C8 142°; C6-C10-C12-C13 73°; C10-C12-C13-N14 -59°; C18-C19-O20-C21 -83°; C2 on C4 equatorial; P7 on C6 axial; F11 on C10 axial; C12 on C10 equatorial; O20 on C19 axial", "delta_e_kcal_per_mol": 0.00}
{"conformer": "2", "shape": "C1-C2-C4-C5 -53°; C5-C6-P7-C8 142°; C6-C10-C12-C13 169°; C10-C12-C13-N14 75°; C18-C19-O20-C21 -92°; C2 on C4 equatorial; P7 on C6 axial; F11 on C10 axial; C12 on C10 equatorial; O20 on C19 axial", "delta_e_kcal_per_mol": 1.00}
{"conformer": "3", "shape": "C1-C2-C4-C5 166°; C5-C6-P7-C8 69°; C6-C10-C12-C13 -157°; C10-C12-C13-N14 -72°; C18-C19-O20-C21 -101°; C2 on C4 axial; P7 on C6 equatorial; F11 on C10 equatorial; C12 on C10 axial; O20 on C19 equatorial", "delta_e_kcal_per_mol": 1.12}
{"conformer": "4", "shape": "C1-C2-C4-C5 57°; C5-C6-P7-C8 142°; C6-C10-C12-C13 177°; C10-C12-C13-N14 168°; C18-C19-O20-C21 -91°; C2 on C4 equatorial; P7 on C6 axial; F11 on C10 axial; C12 on C10 equatorial; O20 on C19 axial", "delta_e_kcal_per_mol": 2.02}
{"conformer": "5", "shape": "C1-C2-C4-C5 -176°; C5-C6-P7-C8 -29°; C6-C10-C12-C13 164°; C10-C12-C13-N14 -100°; C18-C19-O20-C21 -80°; C2 on C4 equatorial; P7 on C6 axial; F11 on C10 axial; C12 on C10 equatorial; O20 on C19 axial", "delta_e_kcal_per_mol": 3.19}